## Calculated enthalpies of isomers (isolated molecules, 298.15 K, ±0.9 kJ/mol)

### C10H13NO

isomer	enthalpy above the lowest of these (kJ/mol)
C=C[C@H](N/C=C/C#CC)C(C)=O	2
C=C[C@H](N/C=C\C#CC)C(C)=O	0

### C5H9FN2O2

isomer	enthalpy above the lowest of these (kJ/mol)
O/N=C(\F)[C@H]1CC[C@H]1NO	3
O/N=C(\F)[C@H]1CC[C@@H]1NO	0
O/N=C(/F)[C@H]1CC[C@@H]1NO	8
O/N=C(/F)[C@H]1CC[C@H]1NO	10

### C7H10BrNO2

isomer	enthalpy above the lowest of these (kJ/mol)
CC(=O)NC/C=C\C(=O)CBr	2
CC(=O)NC/C=C/C(=O)CBr	0

### C15H24N6OSi

isomer	enthalpy above the lowest of these (kJ/mol)
CN[C@H]1Cc2nc(/N=N/[C@@]3(C(=O)[Si](C)(C)C)CCNC3)ncc21	2
CN[C@H]1Cc2nc(/N=N/[C@]3(C(=O)[Si](C)(C)C)CCNC3)ncc21	0